Vibrations, calculated (isolated molecules, harmonic)

**CO[C@H]1CC[C@](C)(/C(=N\c2ccccc2)[N+](=O)[O-])[C@H](F)C1, C15H19FN2O3**

Vibrational wavenumbers, cm⁻¹: 38, 51, 57, 65, 69, 80, 85, 124, 145, 165, 185, 205, 210, 218, 254, 268, 279, 283, 322, 336, 369, 407, 414, 426, 484, 485, 509, 516, 552, 562, 621, 628, 705, 715, 725, 749, 771, 789, 821, 844, 852, 883, 894, 923, 933, 963, 985, 993, 1003, 1016, 1030, 1033, 1040, 1047, 1060, 1084, 1097, 1147, 1154, 1164, 1172, 1182, 1187, 1192, 1202, 1235, 1246, 1254, 1288, 1306, 1310, 1336, 1353, 1358, 1374, 1381, 1401, 1409, 1411, 1418, 1433, 1480, 1482, 1484, 1494, 1502, 1507, 1512, 1517, 1520, 1525, 1604, 1629, 1646, 1766, 2989, 3004, 3047, 3051, 3055, 3062, 3066, 3097, 3104, 3106, 3114, 3135, 3141, 3146, 3184, 3191, 3200, 3210, 3216
Zero-point energy: 862 kJ/mol
Entropy at 298.15 K (vibrations below 60 cm^-1 counted as 60): 606.9 J/(mol K)
Rotational constants (GHz): 0.428, 0.236, 0.179

**C#CC[P@H]Oc1ccccc1, C9H9OP**

Vibrational wavenumbers, cm⁻¹: 23, 40, 102, 120, 193, 224, 302, 329, 374, 419, 439, 503, 540, 620, 642, 652, 703, 711, 733, 761, 770, 840, 909, 917, 962, 975, 984, 994, 1001, 1019, 1047, 1103, 1171, 1173, 1188, 1220, 1239, 1318, 1353, 1467, 1488, 1528, 1637, 1646, 2170, 2375, 3058, 3110, 3186, 3193, 3205, 3210, 3215, 3463
Zero-point energy: 398 kJ/mol
Entropy at 298.15 K (vibrations below 60 cm^-1 counted as 60): 427.8 J/(mol K)
Rotational constants (GHz): 2.168, 0.517, 0.451

**CO[C@H]1CCCc2cncnc2C1, C10H14N2O**

Vibrational wavenumbers, cm⁻¹: 72, 86, 134, 160, 204, 232, 256, 279, 335, 350, 413, 417, 456, 502, 518, 590, 613, 703, 734, 802, 816, 852, 856, 907, 940, 946, 982, 997, 1008, 1037, 1098, 1112, 1133, 1153, 1173, 1183, 1194, 1211, 1240, 1252, 1258, 1275, 1292, 1313, 1342, 1377, 1383, 1397, 1406, 1408, 1436, 1472, 1480, 1484, 1492, 1496, 1498, 1507, 1526, 1607, 1626, 2973, 3000, 3017, 3030, 3042, 3044, 3073, 3077, 3083, 3096, 3115, 3140, 3156, 3189
Zero-point energy: 610 kJ/mol
Entropy at 298.15 K (vibrations below 60 cm^-1 counted as 60): 430.2 J/(mol K)
Rotational constants (GHz): 1.226, 0.759, 0.555

**O=S(=O)(c1ccoc1C(F)(F)F)[C@H]1C[C@H]2NCC[C@]2(/C=N/O)C1, C13H15F3N2O4S**

Vibrational wavenumbers, cm⁻¹: 15, 24, 37, 50, 71, 83, 115, 130, 139, 151, 174, 184, 200, 238, 244, 270, 277, 306, 310, 323, 377, 400, 408, 412, 418, 451, 485, 531, 535, 561, 566, 588, 599, 627, 639, 670, 699, 725, 753, 766, 783, 793, 816, 889, 893, 906, 913, 923, 930, 968, 975, 996, 1003, 1017, 1026, 1042, 1069, 1077, 1105, 1124, 1134, 1158, 1176, 1189, 1204, 1208, 1211, 1216, 1227, 1248, 1256, 1273, 1286, 1297, 1299, 1312, 1316, 1336, 1337, 1356, 1365, 1384, 1413, 1426, 1450, 1482, 1488, 1497, 1509, 1510, 1540, 1633, 1684, 2979, 3059, 3060, 3072, 3076, 3106, 3123, 3126, 3127, 3131, 3142, 3276, 3300, 3495, 3841
Zero-point energy: 754 kJ/mol
Entropy at 298.15 K (vibrations below 60 cm^-1 counted as 60): 619.6 J/(mol K)
Rotational constants (GHz): 0.492, 0.139, 0.131